Computed isomers (isolated molecules, 298.15 K):

**C4H10Si (±0.007 eV)**

| isomer | relative enthalpy (eV) |
| --- | --- |
| C/C=C\C[SiH3] | 0.029 |
| C/C=C/C[SiH3] | 0.000 |

**C11H17NOS (±0.01 eV)**

| isomer | relative enthalpy (eV) |
| --- | --- |
| Cc1ccc([C@@H](CN)C[S@@](C)=O)cc1 | 0.010 |
| Cc1ccc([C@@H](CN)C[S@](C)=O)cc1 | 0.000 |

**C7H10F3NO (±0.01 eV)**

| isomer | relative enthalpy (eV) |
| --- | --- |
| C=C[C@@H](N/C=C/CO)C(F)(F)F | 0.025 |
| C=C[C@@H](N/C=C\CO)C(F)(F)F | 0.000 |

**C12H20ClN3O2 (±0.03 eV)**

| isomer | relative enthalpy (eV) |
| --- | --- |
| CCO[C@@]1(Cl)CCN(C#CC=O)CC[C@@H]1NCN | 0.189 |
| C=Cn1nc(NOC(C)(C)CO)c(Cl)c1C(C)C | 0.000 |

**C17H18N2O2 (±0.013 eV)**

| isomer | relative enthalpy (eV) |
| --- | --- |
| O=C(N[C@@H]1C[C@H]2CCCO[C@@H]21)c1cc2ccccc2cn1 | 0.422 |
| O=C(N[C@@H]1C[C@@H]2CCCO[C@H]21)c1cc2ccccc2cn1 | 0.356 |
| O=C(N[C@@H]1C[C@H]2CCCO[C@H]21)c1cc2ccccc2cn1 | 0.044 |
| O=C(N[C@@H]1C[C@@H]2CCCO[C@@H]21)c1cc2ccccc2cn1 | 0.000 |

**C12H12O2 (±0.01 eV)**

| isomer | relative enthalpy (eV) |
| --- | --- |
| C=C/C=C\[C@@H](C=O)Oc1ccccc1 | 0.063 |
| C=C/C=C/[C@@H](C=O)Oc1ccccc1 | 0.000 |